# Conformers (calculated, gas phase, atoms numbered as in the SMILES, hydrogens last, ±0.1 kcal/mol)

## C[C@H]1C[C@@H]1CC#N

| conformer | shape | relative energy (kcal/mol) |
| --- | --- | --- |
| 1 | C3-C4-C5-C6 -36° | 0.00 |
| 2 | C3-C4-C5-C6 84° | 0.25 |

## C[C@H]1C[C@H]1CCO

| conformer | shape | relative energy (kcal/mol) |
| --- | --- | --- |
| 1 | C3-C4-C5-C6 -89°; C4-C5-C6-O7 64°; C5-C6-O7-H19 -50° | 0.00 |
| 2 | C3-C4-C5-C6 165°; C4-C5-C6-O7 -62°; C5-C6-O7-H19 52° | 0.22 |
| 3 | C3-C4-C5-C6 154°; C4-C5-C6-O7 178°; C5-C6-O7-H19 180° | 0.69 |
| 4 | C3-C4-C5-C6 -83°; C4-C5-C6-O7 -62°; C5-C6-O7-H19 178° | 0.77 |
| 5 | C3-C4-C5-C6 -85°; C4-C5-C6-O7 177°; C5-C6-O7-H19 60° | 0.87 |

## C[C@H]1C[C@@H]1CCO

| conformer | shape | relative energy (kcal/mol) |
| --- | --- | --- |
| 1 | C3-C4-C5-C6 -157°; C4-C5-C6-O7 63°; C5-C6-O7-H19 -51° | 0.00 |
| 2 | C3-C4-C5-C6 86°; C4-C5-C6-O7 -64°; C5-C6-O7-H19 52° | 0.02 |
| 3 | C3-C4-C5-C6 -155°; C4-C5-C6-O7 -64°; C5-C6-O7-H19 177° | 0.64 |
| 4 | C3-C4-C5-C6 84°; C4-C5-C6-O7 64°; C5-C6-O7-H19 -176° | 0.65 |
| 5 | C3-C4-C5-C6 83°; C4-C5-C6-O7 180°; C5-C6-O7-H19 180° | 0.79 |

## C[C@H]1C[C@H]1CO

| conformer | shape | relative energy (kcal/mol) |
| --- | --- | --- |
| 1 | C3-C4-C5-O6 152°; C4-C5-O6-H16 -52° | 0.00 |
| 2 | C3-C4-C5-O6 -83°; C4-C5-O6-H16 49° | 0.49 |
| 3 | C3-C4-C5-O6 147°; C4-C5-O6-H16 56° | 0.78 |
| 4 | C3-C4-C5-O6 -77°; C4-C5-O6-H16 -56° | 1.43 |
| 5 | C3-C4-C5-O6 6°; C4-C5-O6-H16 -64° | 1.69 |